Computed reaction energies (isolated molecules, 298.15 K, ±0.7 kcal/mol):

{"reaction": "CC(CCl)C1CC1 + O = CC(CO)C1CC1 + Cl", "type": "exchange of chlorine for hydroxyl", "heat_of_reaction_kcal_per_mol": 6.2, "gibbs_energy_of_reaction_kcal_per_mol": 6.9, "log10_k": -5.1}
{"reaction": "CC(CCl)C1CC1 + [H][H] = CC(C)C(C)CCl", "type": "opening of the three-membered ring with hydrogen", "heat_of_reaction_kcal_per_mol": -36.0, "gibbs_energy_of_reaction_kcal_per_mol": -27.8, "log10_k": 20.3}
{"reaction": "CC(CCl)C1CC1 + ClCl = CC(CCl)C1CC1Cl + Cl", "type": "chlorination of a saturated carbon", "heat_of_reaction_kcal_per_mol": -28.2, "gibbs_energy_of_reaction_kcal_per_mol": -27.4, "log10_k": 20.1}
{"reaction": "CC(CCl)C1CC1 + C = CC + ClCCC1CC1", "type": "exchange of groups with methane", "heat_of_reaction_kcal_per_mol": 4.7, "gibbs_energy_of_reaction_kcal_per_mol": 3.7, "log10_k": -2.7}
{"reaction": "CC(CCl)C1CC1 + [H][H] = CCCC(C)CCl", "type": "opening of the three-membered ring with hydrogen", "heat_of_reaction_kcal_per_mol": -35.5, "gibbs_energy_of_reaction_kcal_per_mol": -27.7, "log10_k": 20.3}
{"reaction": "CC(CCl)C1CC1 = C=C(C)C1CC1 + Cl", "type": "loss of hydrogen chloride", "heat_of_reaction_kcal_per_mol": 13.5, "gibbs_energy_of_reaction_kcal_per_mol": 2.7, "log10_k": -2.0}
{"reaction": "CC(CCl)C1CC1 + C = CCC1CC1 + CCCl", "type": "exchange of groups with methane", "heat_of_reaction_kcal_per_mol": 4.9, "gibbs_energy_of_reaction_kcal_per_mol": 2.7, "log10_k": -2.0}
{"reaction": "CC(CCl)C1CC1 + ClCl = CC(CCl)C1(Cl)CC1 + Cl", "type": "chlorination of a saturated carbon", "heat_of_reaction_kcal_per_mol": -30.0, "gibbs_energy_of_reaction_kcal_per_mol": -29.2, "log10_k": 21.4}
{"reaction": "C#CCNC(=O)C(C[N+](=O)[O-])C(C)C + ClCl = C#CCNC(=O)C(C[N+](=O)[O-])C(C)CCl + Cl", "type": "chlorination of a saturated carbon", "heat_of_reaction_kcal_per_mol": -28.7, "gibbs_energy_of_reaction_kcal_per_mol": -27.4, "log10_k": 20.1}
{"reaction": "C#CCNC(=O)C(C[N+](=O)[O-])C(C)C + C = C#CCNC(=O)CC[N+](=O)[O-] + CC(C)C", "type": "exchange of groups with methane", "heat_of_reaction_kcal_per_mol": 3.2, "gibbs_energy_of_reaction_kcal_per_mol": 1.4, "log10_k": -1.0}
{"reaction": "C#CCNC(=O)C(C[N+](=O)[O-])C(C)C + O = C#CCN + CC(C)C(C[N+](=O)[O-])C(=O)O", "type": "hydrolysis of the C(=O)-N bond", "heat_of_reaction_kcal_per_mol": 7.0, "gibbs_energy_of_reaction_kcal_per_mol": 5.6, "log10_k": -4.1}
{"reaction": "C#CCNC(=O)C(C[N+](=O)[O-])C(C)C + 3 [H][H] = C#CCNC(=O)C(CN)C(C)C + 2 O", "type": "reduction of the nitro group with hydrogen", "heat_of_reaction_kcal_per_mol": -104.1, "gibbs_energy_of_reaction_kcal_per_mol": -100.2, "log10_k": 73.4}
{"reaction": "C#CCNC(=O)C(C[N+](=O)[O-])C(C)C + ClCl = C#CCNC(=O)C(C[N+](=O)[O-])C(C)(C)Cl + Cl", "type": "chlorination of a saturated carbon", "heat_of_reaction_kcal_per_mol": -32.2, "gibbs_energy_of_reaction_kcal_per_mol": -30.9, "log10_k": 22.6}
{"reaction": "C#CCNC(=O)C(C[N+](=O)[O-])C(C)C + C = C#CCNC(=O)CC(C)C + CC[N+](=O)[O-]", "type": "exchange of groups with methane", "heat_of_reaction_kcal_per_mol": 3.4, "gibbs_energy_of_reaction_kcal_per_mol": 0.3, "log10_k": -0.2}
{"reaction": "C#CCNC(=O)C(C[N+](=O)[O-])C(C)C + [H][H] = C=CCNC(=O)C(C[N+](=O)[O-])C(C)C", "type": "hydrogenation of the C#C bond to C=C", "heat_of_reaction_kcal_per_mol": -42.4, "gibbs_energy_of_reaction_kcal_per_mol": -33.4, "log10_k": 24.5}
{"reaction": "FC(F)C1C=CCC=C1 + ClCl = FC(F)(Cl)C1C=CCC=C1 + Cl", "type": "chlorination of a saturated carbon", "heat_of_reaction_kcal_per_mol": -30.1, "gibbs_energy_of_reaction_kcal_per_mol": -29.1, "log10_k": 21.3}
{"reaction": "FC(F)C1C=CCC=C1 + O = OC1CC=CC(C(F)F)C1", "type": "addition of water to the C=C bond", "heat_of_reaction_kcal_per_mol": -9.1, "gibbs_energy_of_reaction_kcal_per_mol": 2.4, "log10_k": -1.8}
{"reaction": "FC(F)C1C=CCC=C1 + Cl = FC(F)C1C=CCCC1Cl", "type": "addition of hydrogen chloride to the C=C bond", "heat_of_reaction_kcal_per_mol": -13.7, "gibbs_energy_of_reaction_kcal_per_mol": -2.5, "log10_k": 1.8}
{"reaction": "FC(F)C1C=CCC=C1 + ClCl = FC(F)C1C=CC(Cl)C=C1 + Cl", "type": "chlorination of a saturated carbon", "heat_of_reaction_kcal_per_mol": -29.4, "gibbs_energy_of_reaction_kcal_per_mol": -28.6, "log10_k": 21.0}
{"reaction": "FC(F)C1C=CCC=C1 + [H][H] = FC(F)C1C=CCCC1", "type": "hydrogenation of the C=C bond", "heat_of_reaction_kcal_per_mol": -27.1, "gibbs_energy_of_reaction_kcal_per_mol": -18.0, "log10_k": 13.2}
{"reaction": "FC(F)C1C=CCC=C1 + Br = FC(F)C1C=CCCC1Br", "type": "addition of hydrogen bromide to the C=C bond", "heat_of_reaction_kcal_per_mol": -15.4, "gibbs_energy_of_reaction_kcal_per_mol": -4.3, "log10_k": 3.1}
{"reaction": "FC(F)C1C=CCC=C1 + O = OC1CCC=CC1C(F)F", "type": "addition of water to the C=C bond", "heat_of_reaction_kcal_per_mol": -9.2, "gibbs_energy_of_reaction_kcal_per_mol": 2.6, "log10_k": -1.9}
{"reaction": "FC(F)C1C=CCC=C1 + BrBr = FC(F)C1C=CCC(Br)C1Br", "type": "addition of bromine to the C=C bond", "heat_of_reaction_kcal_per_mol": -27.1, "gibbs_energy_of_reaction_kcal_per_mol": -15.0, "log10_k": 11.0}
{"reaction": "NCN1CCC(N)C1 + ClCl = NCN1CC(N)C(Cl)C1 + Cl", "type": "chlorination of a saturated carbon", "heat_of_reaction_kcal_per_mol": -30.8, "gibbs_energy_of_reaction_kcal_per_mol": -30.3, "log10_k": 22.2}
{"reaction": "NCN1CCC(N)C1 + ClCl = NCN1CC(N)CC1Cl + Cl", "type": "chlorination of a saturated carbon", "heat_of_reaction_kcal_per_mol": -36.8, "gibbs_energy_of_reaction_kcal_per_mol": -36.2, "log10_k": 26.5}
{"reaction": "NCc1cc2ccc(C(F)(F)F)cc2o1 + C = Cc1ccc2cc(CN)oc2c1 + FC(F)F", "type": "exchange of groups with methane", "heat_of_reaction_kcal_per_mol": 5.8, "gibbs_energy_of_reaction_kcal_per_mol": 3.3, "log10_k": -2.4}
{"reaction": "NCc1cc2ccc(C(F)(F)F)cc2o1 + O[N+](=O)[O-] = NCc1cc2c([N+](=O)[O-])cc(C(F)(F)F)cc2o1 + O", "type": "nitration of the aromatic ring with nitric acid", "heat_of_reaction_kcal_per_mol": -28.9, "gibbs_energy_of_reaction_kcal_per_mol": -27.3, "log10_k": 20.0}
{"reaction": "NCc1cc2ccc(C(F)(F)F)cc2o1 + ClCl = NC(Cl)c1cc2ccc(C(F)(F)F)cc2o1 + Cl", "type": "chlorination of a saturated carbon", "heat_of_reaction_kcal_per_mol": -32.0, "gibbs_energy_of_reaction_kcal_per_mol": -31.0, "log10_k": 22.7}
{"reaction": "NCc1cc2ccc(C(F)(F)F)cc2o1 + O[N+](=O)[O-] = NCc1cc2cc([N+](=O)[O-])c(C(F)(F)F)cc2o1 + O", "type": "nitration of the aromatic ring with nitric acid", "heat_of_reaction_kcal_per_mol": -22.1, "gibbs_energy_of_reaction_kcal_per_mol": -20.3, "log10_k": 14.9}
{"reaction": "NCc1cc2ccc(C(F)(F)F)cc2o1 + ClCl = NCc1oc2cc(C(F)(F)F)ccc2c1Cl + Cl", "type": "chlorination of the aromatic ring", "heat_of_reaction_kcal_per_mol": -26.6, "gibbs_energy_of_reaction_kcal_per_mol": -26.1, "log10_k": 19.1}
{"reaction": "NCc1cc2ccc(C(F)(F)F)cc2o1 + C = CN + Cc1cc2ccc(C(F)(F)F)cc2o1", "type": "exchange of groups with methane", "heat_of_reaction_kcal_per_mol": 3.4, "gibbs_energy_of_reaction_kcal_per_mol": 1.5, "log10_k": -1.1}
{"reaction": "NCc1cc2ccc(C(F)(F)F)cc2o1 + ClCl = NCc1cc2cc(Cl)c(C(F)(F)F)cc2o1 + Cl", "type": "chlorination of the aromatic ring", "heat_of_reaction_kcal_per_mol": -25.5, "gibbs_energy_of_reaction_kcal_per_mol": -24.7, "log10_k": 18.1}
{"reaction": "CC(=O)c1ncc(C(=O)O)cn1 = CC(=O)c1ncccn1 + O=C=O", "type": "loss of carbon dioxide", "heat_of_reaction_kcal_per_mol": -6.3, "gibbs_energy_of_reaction_kcal_per_mol": -16.8, "log10_k": 12.3}
{"reaction": "CC(=O)c1ncc(C(=O)O)cn1 + [H][H] = CC(O)c1ncc(C(=O)O)cn1", "type": "hydrogenation of the C=O bond", "heat_of_reaction_kcal_per_mol": -20.3, "gibbs_energy_of_reaction_kcal_per_mol": -11.2, "log10_k": 8.2}
{"reaction": "CC(=O)c1ncc(C(=O)O)cn1 + C#N = CC(O)(C#N)c1ncc(C(=O)O)cn1", "type": "addition of hydrogen cyanide to the carbonyl group", "heat_of_reaction_kcal_per_mol": -14.1, "gibbs_energy_of_reaction_kcal_per_mol": -2.3, "log10_k": 1.7}
{"reaction": "CC(=O)c1ncc(C(=O)O)cn1 + ClCl = CC(=O)c1ncc(C(=O)O)c(Cl)n1 + Cl", "type": "chlorination of the aromatic ring", "heat_of_reaction_kcal_per_mol": -25.8, "gibbs_energy_of_reaction_kcal_per_mol": -25.0, "log10_k": 18.4}
{"reaction": "CC(=O)c1ncc(C(=O)O)cn1 + CN = CN=C(C)c1ncc(C(=O)O)cn1 + O", "type": "imine formation with methylamine", "heat_of_reaction_kcal_per_mol": -2.4, "gibbs_energy_of_reaction_kcal_per_mol": -1.0, "log10_k": 0.7}
{"reaction": "CC(=O)c1ncc(C(=O)O)cn1 + C = CC + O=Cc1ncc(C(=O)O)cn1", "type": "exchange of groups with methane", "heat_of_reaction_kcal_per_mol": 9.8, "gibbs_energy_of_reaction_kcal_per_mol": 9.0, "log10_k": -6.6}
{"reaction": "CC(=O)c1ncc(C(=O)O)cn1 + CN = CNC(=O)c1cnc(C(C)=O)nc1 + O", "type": "condensation of the acid with methylamine", "heat_of_reaction_kcal_per_mol": -6.7, "gibbs_energy_of_reaction_kcal_per_mol": -6.1, "log10_k": 4.5}
{"reaction": "CC(=O)c1ncc(C(=O)O)cn1 + ClCl = O=C(O)c1cnc(C(=O)CCl)nc1 + Cl", "type": "chlorination of a saturated carbon", "heat_of_reaction_kcal_per_mol": -23.9, "gibbs_energy_of_reaction_kcal_per_mol": -23.1, "log10_k": 17.0}